Calculated isomers (isolated molecules, 298.15 K, ±1.1 kJ/mol)

**C7H8F2O**

| isomer | relative enthalpy (kJ/mol) |
| --- | --- |
| C=C/C=C/C(=O)CC(F)F | 0 |
| C=C/C=C\C(=O)CC(F)F | 8 |

**C17H27NO2S**

| isomer | relative enthalpy (kJ/mol) |
| --- | --- |
| OCc1conc1CCC[C@@H]1CCC[C@H]2CSCC[C@@H]2C1 | 0 |
| OCc1conc1CCC[C@@H]1CCC[C@@H]2CSCC[C@@H]2C1 | 9 |
| OCc1conc1CCC[C@@H]1CCC[C@H]2CSCC[C@H]2C1 | 11 |
| OCc1conc1CCC[C@@H]1CCC[C@@H]2CSCC[C@H]2C1 | 14 |